**Geometry (computed, isolated molecules, Å, at the energy minimum)**

36
C11H21N3O
H -1.4715 -1.1136 2.1230
H 0.7188 1.9032 3.2816
H -0.0197 1.0589 -2.2964
N 1.3890 -0.3630 -2.2785
H 2.0613 -1.7472 0.2556
N 0.9218 0.3079 1.9752
H 3.0144 0.5793 -1.4243
H 3.2685 -1.1483 -1.6615
H 2.9582 -0.3215 0.7040
C 0.8248 -0.0117 0.5458
H -1.4160 0.8020 3.4236
C 0.4295 -1.4607 -2.1319
H -3.0337 0.8930 1.5240
N -1.0202 1.0985 -2.1518
H 0.9151 -2.3812 -1.7846
H 0.4571 2.3396 1.5914
H 0.6783 0.9169 -0.0239
C -0.7443 -1.1420 -1.1965
C -1.6448 -0.0261 -1.7215
H -1.3979 -2.0160 -1.2236
H -2.4561 -1.1621 0.6717
C 2.1301 -0.6720 0.0837
O -2.8598 -0.1409 -1.7167
H 1.8981 0.3826 2.2202
C 0.2683 1.5624 2.3484
H -1.7579 1.4011 0.4512
C 2.5283 -0.3956 -1.3626
C -1.6095 -0.6600 1.1409
H -1.6351 2.4163 2.7589
H -1.5903 1.8038 -2.5832
H 0.0192 -1.6747 -3.1196
C -1.9595 0.8163 1.3514
C -0.3628 -0.9629 0.2926
H 1.7406 -0.3571 -3.2255
H -0.0115 -1.9493 0.6143
C -1.2305 1.4240 2.5445
SMILES: NC(=O)[C@H]1CNCC[C@@H]2NCCCC[C@H]21

36
C11H21N3O
C -1.1580 1.2762 -1.8497
C -2.9201 -0.1386 -0.8695
H 0.2001 3.9068 -0.2109
H -0.6887 1.9116 0.1413
H 2.9024 -0.1630 2.2676
C 2.3235 -0.5548 1.4287
H -2.6022 -1.4757 0.7542
H 2.9995 -2.5803 1.6416
N -2.5554 1.1254 -1.4885
C -0.1683 1.3782 -0.6626
H 0.3708 0.1529 2.0539
H -2.0415 0.1425 1.1022
H 1.0268 -3.7357 0.8911
H 1.3874 1.3513 1.2694
H 1.4302 -2.5483 -0.3380
C 2.0537 -2.0338 1.6743
H 1.1470 -0.2521 -0.8263
H -3.9635 -0.0530 -0.5648
H 2.9499 -0.4387 0.5394
C 0.3774 0.0543 -0.1142
H -2.8307 1.8915 -0.8878
H -0.7364 -1.4817 -1.0902
O 1.9148 1.7878 -1.7977
C 1.0743 -2.6640 0.6942
C 1.0750 0.3042 1.2320
C -0.6753 -1.0712 -0.0690
N 0.9426 3.5444 -0.7751
H -0.8688 0.4493 -2.5006
C -2.0834 -0.6175 0.3171
H -0.9492 -2.8586 0.8198
H -2.8835 -0.9096 -1.6450
C 1.0050 2.2304 -1.1217
H -1.0761 2.1851 -2.4484
N -0.2701 -2.1130 0.8727
H 1.6353 -2.1665 2.6743
H 1.6556 4.1638 -1.1139
SMILES: NC(=O)[C@H]1CNCC[C@@H]2NCCCC[C@@H]21

20
C5H8F3N3O
H -0.3466 2.1871 -0.5039
H 0.7137 0.9301 3.1693
C -0.6671 -0.3353 0.3816
H -1.0670 -1.3439 0.4766
F 1.2904 -2.3638 0.4126
O -1.6295 0.3615 2.4411
C 0.5521 0.6423 -1.4384
N 0.6389 -0.3326 -0.3023
H 1.4592 1.2351 -1.5014
C 1.1138 -1.5953 -0.6629
H -1.9999 -0.0749 -1.3019
F 0.2935 -2.2857 -1.4874
H -2.3160 1.0645 0.0208
H 1.4167 0.4065 1.6599
N 0.6130 0.6373 2.2149
H 0.4054 0.0997 -2.3741
C -1.5409 0.5414 -0.5296
N -0.5995 1.4610 -1.1632
C -0.6083 0.2461 1.7904
F 2.2781 -1.4811 -1.3023
SMILES: NC(=O)[C@H]1CNCN1C(F)(F)F